**Effects of one substituent, computed (gas phase, 298.15 K, machine-learned potential, ±2 kJ/mol)**

**Bond dissociation enthalpy**

substituent	molecule	product	bond dissociation enthalpy (kJ/mol)
methoxycarbonyl	COC(=O)CS(C)=O	[CH2]C(=O)OC + C[S]=O	202
tert-butyl	CS(=O)CC(C)(C)C	C[S]=O + [CH2]C(C)(C)C	226
2-furyl	CS(=O)Cc1ccco1	C[S]=O + [CH2]c1ccco1	164
phenyl	CS(=O)Cc1ccccc1	C[S]=O + [CH2]c1ccccc1	181
2-thienyl	CS(=O)Cc1cccs1	C[S]=O + [CH2]c1cccs1	168
benzyl	CS(=O)CCc1ccccc1	C[S]=O + [CH2]Cc1ccccc1	232
acetoxy	CC(=O)OCS(C)=O	[CH2]OC(C)=O + C[S]=O	208
bromo	CS(=O)CBr	C[S]=O + [CH2]Br	215
dimethylphosphino	CP(C)CS(C)=O	[CH2]P(C)C + C[S]=O	208
hydroxy	CS(=O)CO	C[S]=O + [CH2]O	222
phenoxy	CS(=O)COc1ccccc1	C[S]=O + [CH2]Oc1ccccc1	207
dihydroxyboryl	CS(=O)CB(O)O	C[S]=O + [CH2]B(O)O	238

**Hydrolysis of the C(=O)-O bond with O**

substituent	molecule	product	reaction enthalpy (kJ/mol)
H	NCCOC(=O)CO	NCCO + O=C(O)CO	13
benzyl	NCCOC(=O)C(O)Cc1ccccc1	NCCO + O=C(O)C(O)Cc1ccccc1	15
hydroxy	NCCOC(=O)C(O)O	NCCO + O=C(O)C(O)O	19
nitro	NCCOC(=O)C(O)[N+](=O)[O-]	NCCO + O=C(O)C(O)[N+](=O)[O-]	20
acetamido	CC(=O)NC(O)C(=O)OCCN	CC(=O)NC(O)C(=O)O + NCCO	2
cyano	N#CC(O)C(=O)OCCN	N#CC(O)C(=O)O + NCCO	18
formyl	NCCOC(=O)C(O)C=O	NCCO + O=CC(O)C(=O)O	9
acetyl	CC(=O)C(O)C(=O)OCCN	CC(=O)C(O)C(=O)O + NCCO	6
trifluoromethyl	NCCOC(=O)C(O)C(F)(F)F	NCCO + O=C(O)C(O)C(F)(F)F	18
dimethylamino	CN(C)C(O)C(=O)OCCN	CN(C)C(O)C(=O)O + NCCO	9
bromo	NCCOC(=O)C(O)Br	NCCO + O=C(O)C(O)Br	18
mercapto	NCCOC(=O)C(O)S	NCCO + O=C(O)C(O)S	14

**Proton affinity**

substituent	molecule	product	proton affinity (kJ/mol)
ethynyl	C#CCC(=O)OCCc1ccccc1	C#CCC(=[OH+])OCCc1ccccc1	849
cyclopropyl	O=C(CC1CC1)OCCc1ccccc1	[OH+]=C(CC1CC1)OCCc1ccccc1	884
bromo	O=C(CBr)OCCc1ccccc1	[OH+]=C(CBr)OCCc1ccccc1	848
formyl	O=CCC(=O)OCCc1ccccc1	O=CCC(=[OH+])OCCc1ccccc1	875
acetoxy	CC(=O)OCC(=O)OCCc1ccccc1	CC(=O)OCC(=[OH+])OCCc1ccccc1	877
methylsulfonyl	CS(=O)(=O)CC(=O)OCCc1ccccc1	CS(=O)(=O)CC(=[OH+])OCCc1ccccc1	857
nitrooxy	O=C(CO[N+](=O)[O-])OCCc1ccccc1	O=[N+]([O-])OCC(=[OH+])OCCc1ccccc1	819
methylsulfonyloxy	CS(=O)(=O)OCC(=O)OCCc1ccccc1	CS(=O)(=O)OCC(=[OH+])OCCc1ccccc1	858
acetyl	CC(=O)CC(=O)OCCc1ccccc1	CC(=O)CC(=[OH+])OCCc1ccccc1	891
methylthio	CSCC(=O)OCCc1ccccc1	CSCC(=[OH+])OCCc1ccccc1	875
carboxy	O=C(O)CC(=O)OCCc1ccccc1	O=C(O)CC(=[OH+])OCCc1ccccc1	882
H	CC(=O)OCCc1ccccc1	CC(=[OH+])OCCc1ccccc1	859